Distorted molecules: calculated positions (Å), relaxed positions (Å), forces (kcal/mol/Å, ±0.2) and work on the way back, half of force times distance (kcal/mol); atoms in the order of the SMILES, hydrogens last

OCC[C@@H]1C[C@@H]1/C=C/[SiH3]:

atom	x (Å)	y (Å)	z (Å)	x0 (Å)	y0 (Å)	z0 (Å)	Fx (kcal/mol/Å)	Fy (kcal/mol/Å)	Fz (kcal/mol/Å)	work (kcal/mol)
O1	-0.613	1.897	-0.749	-0.646	1.934	-0.982	-159.6	94.8	5.7	3.7
C2	-1.940	1.364	-1.327	-1.899	1.295	-1.153	-3.3	9.2	152.8	12.9
C3	-2.164	0.067	-0.204	-2.071	0.065	-0.277	116.1	35.1	-70.6	7.9
C4	-1.099	-1.023	-0.809	-1.248	-1.111	-0.738	-158.3	-29.0	-13.7	12.6
C5	-0.934	-2.180	0.234	-0.867	-2.205	0.204	38.8	-21.7	-77.5	2.7
C6	0.229	-1.357	-0.497	0.215	-1.308	-0.356	10.7	36.7	117.7	9.1
C7	0.885	-0.462	0.493	0.912	-0.366	0.533	73.5	55.1	-9.5	3.4
C8	2.124	0.175	0.393	2.177	0.050	0.358	-25.2	-141.4	-129.8	10.4
Si9	2.981	1.195	1.481	2.989	1.251	1.508	9.6	78.2	67.4	3.1
H10	-0.040	1.338	-1.064	0.050	1.277	-1.061	123.9	-107.7	-57.7	8.8
H11	-2.678	2.136	-0.872	-2.645	2.044	-0.897	25.3	-23.4	-43.0	2.0
H12	-2.017	1.064	-2.383	-2.053	1.020	-2.203	7.5	9.3	13.0	0.8
H13	-3.150	-0.281	-0.288	-3.124	-0.226	-0.294	-25.8	-20.1	5.2	-0.9
H14	-1.764	0.325	0.839	-1.833	0.329	0.756	-26.7	3.3	-38.6	2.5
H15	-1.504	-1.425	-1.817	-1.471	-1.426	-1.751	19.4	17.4	37.7	1.6
H16	-0.987	-3.267	-0.221	-0.898	-3.228	-0.136	-3.9	54.0	41.1	2.6
H17	-0.991	-1.816	1.261	-1.114	-2.061	1.247	-7.9	-23.1	-6.4	3.4
H18	0.886	-1.791	-1.134	0.836	-1.738	-1.130	34.6	-30.3	-48.0	-1.8
H19	0.415	0.021	1.315	0.344	0.014	1.376	-35.2	-10.7	15.4	1.8
H20	2.731	-0.363	-0.609	2.724	-0.347	-0.494	-28.4	43.8	62.4	4.0
H21	3.361	2.504	0.821	3.332	2.510	0.816	-10.3	-9.3	4.5	0.1
H22	4.279	0.847	2.037	4.238	0.689	2.062	7.5	-17.5	0.3	1.2
H23	2.057	1.435	2.746	2.053	1.539	2.613	17.6	-2.6	-28.4	1.7

Sum of the work: 93.9 kcal/mol. Energy above the relaxed shape: 100.6 kcal/mol

C[Si](C)(C)[C@@H](F)C[C@H]1CO1:

atom	x (Å)	y (Å)	z (Å)	x0 (Å)	y0 (Å)	z0 (Å)	Fx (kcal/mol/Å)	Fy (kcal/mol/Å)	Fz (kcal/mol/Å)	work (kcal/mol)
C1	-0.426	0.145	3.108	-0.422	0.157	3.017	4.0	25.6	-2.2	0.3
Si2	0.018	0.683	1.365	0.163	0.636	1.315	68.1	-85.4	17.6	6.5
C3	-0.427	2.288	0.786	-0.483	2.322	0.847	-75.9	32.8	49.4	4.2
C4	1.930	0.501	1.396	2.028	0.591	1.215	-2.9	119.9	-94.6	13.8
C5	-0.476	-0.684	0.157	-0.518	-0.636	0.081	-41.3	38.7	-58.4	4.0
F6	-1.896	-0.819	0.300	-1.918	-0.731	0.285	-9.2	1.3	5.8	0.1
C7	-0.319	-0.270	-1.423	-0.288	-0.312	-1.383	13.1	39.8	44.0	0.2
C8	-0.811	-1.394	-2.308	-0.749	-1.422	-2.282	259.2	36.6	-24.1	7.2
C9	0.071	-1.793	-3.475	-0.038	-1.750	-3.514	-102.3	18.1	-40.4	6.8
O10	0.099	-2.644	-2.410	0.127	-2.554	-2.342	-6.6	23.8	39.2	2.3
H11	0.054	0.967	3.725	-0.070	0.869	3.764	-20.8	-23.7	-4.5	2.4
H12	-0.015	-0.834	3.409	-0.056	-0.831	3.298	-1.1	12.5	-8.5	0.5
H13	-1.512	0.108	3.171	-1.511	0.135	3.056	-0.2	4.1	14.0	-0.7
H14	0.009	2.577	-0.127	-0.119	2.634	-0.132	6.9	14.5	-20.5	0.0
H15	-0.260	2.950	1.642	-0.165	3.072	1.572	22.7	9.0	-8.2	1.9
H16	-1.562	2.410	0.864	-1.573	2.324	0.819	26.8	-10.0	-24.9	0.8
H17	2.435	-0.372	1.349	2.411	-0.410	1.418	26.6	-72.2	12.3	1.5
H18	2.493	1.259	1.944	2.466	1.269	1.950	-5.7	-7.0	17.2	0.1
H19	2.370	0.963	0.262	2.388	0.896	0.232	-34.9	-26.5	56.7	-0.3
H20	-0.159	-1.692	0.309	-0.114	-1.632	0.290	21.9	-10.4	1.0	0.2
H21	-0.904	0.849	-1.664	-0.813	0.612	-1.634	33.2	-79.3	17.2	11.2
H22	0.801	-0.048	-1.505	0.779	-0.152	-1.548	-33.0	-9.8	-10.4	1.1
H23	-1.714	-1.569	-2.269	-1.796	-1.689	-2.209	-203.1	-51.1	2.0	11.5
H24	-0.625	-2.160	-4.307	-0.562	-2.232	-4.328	36.7	7.8	14.3	0.7
H25	0.817	-1.076	-3.777	0.831	-1.164	-3.789	17.9	-8.9	6.2	0.5

Sum of the work: 76.7 kcal/mol. Energy above the relaxed shape: 80.1 kcal/mol

C=CO[C@@H](/C=C/C(F)F)c1ccc(OC)cc1:

atom	x (Å)	y (Å)	z (Å)	x0 (Å)	y0 (Å)	z0 (Å)	Fx (kcal/mol/Å)	Fy (kcal/mol/Å)	Fz (kcal/mol/Å)	work (kcal/mol)
C1	1.944	-2.800	0.230	1.944	-2.800	0.230	-0.3	-0.4	-0.2	0.0
C2	1.824	-2.141	1.382	1.824	-2.141	1.382	1.4	0.7	1.4	0.0
O3	0.789	-1.370	1.806	0.789	-1.370	1.806	13.5	-6.1	-4.2	0.0
C4	-0.344	-1.294	0.959	-0.344	-1.294	0.959	26.6	-6.4	2.0	0.0
C5	-1.381	-0.732	1.815	-1.474	-0.721	1.760	-108.4	-0.5	-101.7	7.8
C6	-1.393	-0.328	3.027	-1.393	-0.328	3.027	23.9	16.1	70.5	0.0
C7	-2.564	0.260	3.723	-2.564	0.260	3.723	-2.2	-0.2	-1.8	0.0
F8	-2.863	-0.459	4.841	-2.863	-0.459	4.841	1.1	0.2	-1.7	0.0
F9	-2.277	1.523	4.149	-2.277	1.523	4.149	0.5	-1.6	-1.0	0.0
C10	-0.099	-0.445	-0.270	-0.099	-0.445	-0.270	-2.5	1.0	0.1	0.0
C11	-0.672	-0.788	-1.494	-0.672	-0.788	-1.494	0.6	0.1	0.8	0.0
C12	-0.493	0.010	-2.610	-0.493	0.010	-2.610	-0.5	-0.4	-0.4	0.0
C13	0.276	1.171	-2.518	0.276	1.171	-2.518	0.6	0.7	-0.9	0.0
O14	0.403	1.887	-3.666	0.403	1.887	-3.666	0.1	-0.1	0.7	0.0
C15	1.194	3.059	-3.609	1.194	3.059	-3.609	-0.2	-0.8	0.5	0.0
C16	0.857	1.524	-1.302	0.857	1.524	-1.302	0.0	-0.3	0.2	0.0
C17	0.658	0.715	-0.186	0.658	0.715	-0.186	-0.2	0.1	0.3	0.0
H18	2.837	-3.382	0.069	2.837	-3.382	0.069	-0.4	0.2	0.1	0.0
H19	1.208	-2.770	-0.557	1.208	-2.770	-0.557	0.2	0.0	0.1	0.0
H20	2.596	-2.165	2.137	2.596	-2.165	2.137	0.3	-0.3	-0.1	0.0
H21	-0.618	-2.307	0.639	-0.618	-2.307	0.639	-2.2	0.7	0.8	0.0
H22	-2.406	-0.613	1.216	-2.406	-0.613	1.216	48.6	-6.1	27.5	0.0
H23	-0.478	-0.415	3.596	-0.478	-0.415	3.596	-0.3	2.8	7.8	0.0
H24	-3.458	0.309	3.104	-3.458	0.309	3.104	0.1	-0.1	-0.6	0.0
H25	-1.259	-1.695	-1.578	-1.259	-1.695	-1.578	-0.3	-0.2	0.0	0.0
H26	-0.931	-0.249	-3.563	-0.931	-0.249	-3.563	0.2	0.1	0.1	0.0
H27	0.778	3.781	-2.905	0.778	3.781	-2.905	-0.2	0.2	0.2	0.0
H28	2.221	2.827	-3.326	2.221	2.827	-3.326	0.2	0.0	0.0	0.0
H29	1.179	3.478	-4.608	1.179	3.478	-4.608	0.0	0.2	-0.6	0.0
H30	1.459	2.414	-1.209	1.459	2.414	-1.209	0.0	0.2	0.0	0.0
H31	1.106	0.989	0.759	1.106	0.989	0.759	0.0	0.0	-0.1	0.0

Sum of the work: 7.8 kcal/mol. Energy above the relaxed shape: 8.3 kcal/mol

C#CC[C@@H](CCl)CC=O:

atom	x (Å)	y (Å)	z (Å)	x0 (Å)	y0 (Å)	z0 (Å)	Fx (kcal/mol/Å)	Fy (kcal/mol/Å)	Fz (kcal/mol/Å)	work (kcal/mol)
C1	-2.316	-0.089	2.264	-2.333	-0.154	2.302	-14.6	-14.9	32.5	1.2
C2	-1.820	0.296	1.206	-1.902	0.226	1.242	-58.6	-39.0	103.4	5.6
C3	-1.342	0.670	-0.053	-1.352	0.658	-0.040	25.0	-77.7	15.9	0.4
C4	-0.116	-0.326	-0.378	-0.122	-0.160	-0.452	48.7	493.8	-37.5	42.2
C5	0.221	0.360	-1.873	0.299	0.170	-1.875	94.5	-176.3	23.9	20.4
Cl6	0.796	1.901	-2.124	0.812	1.880	-2.058	7.4	43.4	7.1	-0.2
C7	0.927	0.128	0.544	1.011	0.009	0.547	78.1	-105.9	84.7	9.7
C8	2.080	-0.869	0.390	2.128	-0.982	0.391	19.0	-159.8	-78.9	9.4
O9	2.043	-1.945	-0.514	2.135	-1.886	-0.411	-0.1	142.9	110.2	9.9
H10	-2.811	-0.494	3.277	-2.727	-0.482	3.230	36.9	30.3	-72.2	3.4
H11	-1.100	1.651	0.094	-1.086	1.715	0.014	30.5	61.2	-15.9	2.8
H12	-2.147	0.561	-0.697	-2.121	0.565	-0.808	-28.3	-1.5	-40.4	1.9
H13	-0.365	-1.146	-0.461	-0.401	-1.217	-0.473	-87.6	-333.5	-27.4	13.6
H14	1.121	-0.520	-2.250	1.140	-0.442	-2.184	-47.1	64.2	21.0	2.7
H15	-0.503	0.030	-2.529	-0.528	0.028	-2.566	-47.5	4.2	-28.9	1.1
H16	0.760	-0.027	1.706	0.634	-0.098	1.568	-12.9	-0.3	-46.3	4.0
H17	1.507	1.005	0.656	1.439	1.014	0.491	-11.7	47.1	-28.0	2.9
H18	2.975	-1.007	1.106	2.977	-0.846	1.085	-31.6	21.8	-23.2	2.0

Sum of the work: 133.3 kcal/mol. Energy above the relaxed shape: 134.0 kcal/mol